Electron affinities of radicals (calculated, isolated molecules, 298.15 K, ±2 kJ/mol):

radical: anion, electron affinity (kJ/mol)
- CC(C)[C]1CC(C(=O)O)CCC1=O: CC(C)[C-]1CC(C(=O)O)CCC1=O, 175.4
- CC(C)C1CC(C(=O)O)C[CH]C1=O: CC(C)C1CC(C(=O)O)C[CH-]C1=O, 186.9
- CC(C)C1C[C](C(=O)O)CCC1=O: CC(C)C1C[C-](C(=O)O)CCC1=O, 189.5
- O=C([CH]F)c1cccc(F)c1: O=C([CH-]F)c1cccc(F)c1, 214.8
- O=C[CH]C(=O)C=CBr: O=C[CH-]C(=O)C=CBr, 317.5
- CC(C)C1CC(C([O])=O)CCC1=O: CC(C)C1CC(C(=O)[O-])CCC1=O, 366.2